## Calculated bond lengths and angles (isolated molecules, atoms numbered as in the SMILES, hydrogens last)

### CC(C)(C)/C=C/C=C\C=C\C(F)F

{"bond": "C1-C2", "length_angstrom": 1.524}
{"bond": "C2-C3", "length_angstrom": 1.532}
{"bond": "C2-C4", "length_angstrom": 1.532}
{"bond": "C2-C5", "length_angstrom": 1.503}
{"bond": "C5=C6", "length_angstrom": 1.342}
{"bond": "C6-C7", "length_angstrom": 1.450}
{"bond": "C7=C8", "length_angstrom": 1.350}
{"bond": "C8-C9", "length_angstrom": 1.449}
{"bond": "C9=C10", "length_angstrom": 1.339}
{"bond": "C10-C11", "length_angstrom": 1.488}
{"bond": "C11-F12", "length_angstrom": 1.357}
{"bond": "C11-F13", "length_angstrom": 1.365}

{"angle": "C1-C2-C3", "value_degrees": 109.4}
{"angle": "C1-C2-C4", "value_degrees": 109.4}
{"angle": "C1-C2-C5", "value_degrees": 112.6}
{"angle": "C3-C2-C4", "value_degrees": 109.0}
{"angle": "C3-C2-C5", "value_degrees": 108.2}
{"angle": "C4-C2-C5", "value_degrees": 108.2}
{"angle": "C2-C5-C6", "value_degrees": 127.4}
{"angle": "C5-C6-C7", "value_degrees": 121.9}
{"angle": "C6-C7-C8", "value_degrees": 126.6}
{"angle": "C7-C8-C9", "value_degrees": 125.5}
{"angle": "C8-C9-C10", "value_degrees": 122.9}
{"angle": "C9-C10-C11", "value_degrees": 123.5}
{"angle": "C10-C11-F12", "value_degrees": 111.5}
{"angle": "C10-C11-F13", "value_degrees": 109.8}

### N/C=C/c1ccc([N+](=O)[O-])cc1

{"bond": "N1-C2", "length_angstrom": 1.380}
{"bond": "C2=C3", "length_angstrom": 1.344}
{"bond": "C3-C4", "length_angstrom": 1.458}
{"bond": "C4:C5", "length_angstrom": 1.402}
{"bond": "C5:C6", "length_angstrom": 1.386}
{"bond": "C6:C7", "length_angstrom": 1.386}
{"bond": "C7-N8", "length_angstrom": 1.462}
{"bond": "N8=O9", "length_angstrom": 1.224}
{"bond": "N8-O10", "length_angstrom": 1.224}
{"bond": "C7:C11", "length_angstrom": 1.389}
{"bond": "C11:C12", "length_angstrom": 1.383}
{"bond": "C12:C4", "length_angstrom": 1.404}

{"angle": "N1-C2-C3", "value_degrees": 125.2}
{"angle": "C2-C3-C4", "value_degrees": 125.0}
{"angle": "C3-C4-C5", "value_degrees": 118.8}
{"angle": "C3-C4-C12", "value_degrees": 123.2}
{"angle": "C5-C4-C12", "value_degrees": 117.9}
{"angle": "C4-C5-C6", "value_degrees": 121.6}
{"angle": "C5-C6-C7", "value_degrees": 118.6}
{"angle": "C6-C7-N8", "value_degrees": 119.2}
{"angle": "C6-C7-C11", "value_degrees": 121.7}
{"angle": "N8-C7-C11", "value_degrees": 119.1}
{"angle": "C7-N8-O9", "value_degrees": 117.7}
{"angle": "C7-N8-O10", "value_degrees": 117.7}
{"angle": "O9-N8-O10", "value_degrees": 124.5}
{"angle": "C7-C11-C12", "value_degrees": 118.9}

### N/C=C\c1ccc([N+](=O)[O-])cc1

{"bond": "N1-C2", "length_angstrom": 1.383}
{"bond": "C2=C3", "length_angstrom": 1.347}
{"bond": "C3-C4", "length_angstrom": 1.460}
{"bond": "C4:C5", "length_angstrom": 1.404}
{"bond": "C5:C6", "length_angstrom": 1.384}
{"bond": "C6:C7", "length_angstrom": 1.388}
{"bond": "C7-N8", "length_angstrom": 1.464}
{"bond": "N8=O9", "length_angstrom": 1.223}
{"bond": "N8-O10", "length_angstrom": 1.223}
{"bond": "C7:C11", "length_angstrom": 1.385}
{"bond": "C11:C12", "length_angstrom": 1.387}
{"bond": "C12:C4", "length_angstrom": 1.403}

{"angle": "N1-C2-C3", "value_degrees": 127.7}
{"angle": "C2-C3-C4", "value_degrees": 127.0}
{"angle": "C3-C4-C5", "value_degrees": 119.1}
{"angle": "C3-C4-C12", "value_degrees": 122.9}
{"angle": "C5-C4-C12", "value_degrees": 118.0}
{"angle": "C4-C5-C6", "value_degrees": 121.5}
{"angle": "C5-C6-C7", "value_degrees": 118.6}
{"angle": "C6-C7-N8", "value_degrees": 119.1}
{"angle": "C6-C7-C11", "value_degrees": 121.9}
{"angle": "N8-C7-C11", "value_degrees": 119.0}
{"angle": "C7-N8-O9", "value_degrees": 117.7}
{"angle": "C7-N8-O10", "value_degrees": 117.7}
{"angle": "O9-N8-O10", "value_degrees": 124.6}
{"angle": "C7-C11-C12", "value_degrees": 118.8}

### O/C(Cl)=C/c1ccncc1

{"bond": "O1-C2", "length_angstrom": 1.352}
{"bond": "C2-Cl3", "length_angstrom": 1.726}
{"bond": "C2=C4", "length_angstrom": 1.336}
{"bond": "C4-C5", "length_angstrom": 1.461}
{"bond": "C5:C6", "length_angstrom": 1.397}
{"bond": "C6:C7", "length_angstrom": 1.389}
{"bond": "C7:N8", "length_angstrom": 1.335}
{"bond": "N8:C9", "length_angstrom": 1.336}
{"bond": "C9:C10", "length_angstrom": 1.387}
{"bond": "C10:C5", "length_angstrom": 1.398}

{"angle": "O1-C2-Cl3", "value_degrees": 113.8}
{"angle": "O1-C2-C4", "value_degrees": 120.8}
{"angle": "Cl3-C2-C4", "value_degrees": 125.5}
{"angle": "C2-C4-C5", "value_degrees": 129.6}
{"angle": "C4-C5-C6", "value_degrees": 125.3}
{"angle": "C4-C5-C10", "value_degrees": 118.2}
{"angle": "C6-C5-C10", "value_degrees": 116.5}
{"angle": "C5-C6-C7", "value_degrees": 119.2}
{"angle": "C6-C7-N8", "value_degrees": 124.4}
{"angle": "C7-N8-C9", "value_degrees": 116.2}
{"angle": "N8-C9-C10", "value_degrees": 123.9}
{"angle": "C9-C10-C5", "value_degrees": 119.8}

### C=C/C=C(/C1CC1)S(C)(=O)=O

{"bond": "C1=C2", "length_angstrom": 1.340}
{"bond": "C2-C3", "length_angstrom": 1.453}
{"bond": "C3=C4", "length_angstrom": 1.346}
{"bond": "C4-C5", "length_angstrom": 1.484}
{"bond": "C5-C6", "length_angstrom": 1.499}
{"bond": "C6-C7", "length_angstrom": 1.502}
{"bond": "C4-S8", "length_angstrom": 1.777}
{"bond": "S8-C9", "length_angstrom": 1.768}
{"bond": "S8=O10", "length_angstrom": 1.434}
{"bond": "S8=O11", "length_angstrom": 1.434}
{"bond": "C7-C5", "length_angstrom": 1.513}

{"angle": "C1-C2-C3", "value_degrees": 120.4}
{"angle": "C2-C3-C4", "value_degrees": 130.2}
{"angle": "C3-C4-C5", "value_degrees": 124.2}
{"angle": "C3-C4-S8", "value_degrees": 123.1}
{"angle": "C5-C4-S8", "value_degrees": 112.8}
{"angle": "C4-C5-C6", "value_degrees": 121.7}
{"angle": "C4-C5-C7", "value_degrees": 119.9}
{"angle": "C6-C5-C7", "value_degrees": 59.8}
{"angle": "C5-C6-C7", "value_degrees": 60.6}
{"angle": "C6-C7-C5", "value_degrees": 59.6}
{"angle": "C4-S8-C9", "value_degrees": 103.1}
{"angle": "C4-S8-O10", "value_degrees": 110.6}
{"angle": "C4-S8-O11", "value_degrees": 107.0}
{"angle": "C9-S8-O10", "value_degrees": 107.5}

### C=C/C=C(\C1CC1)S(C)(=O)=O

{"bond": "C1=C2", "length_angstrom": 1.339}
{"bond": "C2-C3", "length_angstrom": 1.451}
{"bond": "C3=C4", "length_angstrom": 1.344}
{"bond": "C4-C5", "length_angstrom": 1.487}
{"bond": "C5-C6", "length_angstrom": 1.509}
{"bond": "C6-C7", "length_angstrom": 1.497}
{"bond": "C4-S8", "length_angstrom": 1.771}
{"bond": "S8-C9", "length_angstrom": 1.766}
{"bond": "S8=O10", "length_angstrom": 1.435}
{"bond": "S8=O11", "length_angstrom": 1.436}
{"bond": "C7-C5", "length_angstrom": 1.509}

{"angle": "C1-C2-C3", "value_degrees": 121.8}
{"angle": "C2-C3-C4", "value_degrees": 124.8}
{"angle": "C3-C4-C5", "value_degrees": 125.9}
{"angle": "C3-C4-S8", "value_degrees": 116.1}
{"angle": "C5-C4-S8", "value_degrees": 118.0}
{"angle": "C4-C5-C6", "value_degrees": 120.2}
{"angle": "C4-C5-C7", "value_degrees": 121.6}
{"angle": "C6-C5-C7", "value_degrees": 59.5}
{"angle": "C5-C6-C7", "value_degrees": 60.3}
{"angle": "C6-C7-C5", "value_degrees": 60.3}
{"angle": "C4-S8-C9", "value_degrees": 103.0}
{"angle": "C4-S8-O10", "value_degrees": 108.9}
{"angle": "C4-S8-O11", "value_degrees": 108.8}
{"angle": "C9-S8-O10", "value_degrees": 108.0}